**Vibrations (calculated, gas phase, harmonic)**

**O=C(Nc1nn[nH]n1)c1ccccc1, C8H7N5O**

Frequencies (harmonic, cm-1): 28, 45, 64, 92, 169, 208, 292, 348, 377, 410, 418, 493, 536, 573, 625, 670, 699, 715, 724, 768, 798, 815, 864, 912, 949, 996, 1014, 1017, 1020, 1048, 1064, 1101, 1129, 1164, 1176, 1184, 1202, 1252, 1281, 1328, 1346, 1355, 1466, 1484, 1530, 1575, 1607, 1631, 1652, 1773, 3178, 3189, 3199, 3209, 3215, 3642, 3666
Zero-point energy: 97.6 kcal/mol
Entropy at 298.15 K (vibrations below 60 cm^-1 counted as 60): 441.6 J/(mol K)
Rotational constants (GHz): 2.471, 0.323, 0.291

**O=C(Nc1nn[nH]n1)c1cnc(Cl)nn1, C5H3ClN8O**

Frequencies (harmonic, cm-1): 33, 38, 72, 74, 91, 185, 249, 268, 332, 363, 367, 392, 457, 501, 550, 579, 648, 652, 723, 743, 765, 770, 818, 832, 914, 995, 1023, 1061, 1064, 1082, 1158, 1166, 1188, 1202, 1253, 1275, 1322, 1365, 1397, 1475, 1550, 1572, 1596, 1622, 1779, 3213, 3575, 3663
Zero-point energy: 68.6 kcal/mol
Entropy at 298.15 K (vibrations below 60 cm^-1 counted as 60): 464.3 J/(mol K)
Rotational constants (GHz): 2.250, 0.206, 0.189